Bond strengths, calculated (isolated molecules, 298.15 K, ±2 kJ/mol)

CC(=O)NC=CC=NB(O)O

bond	radicals formed	bond dissociation enthalpy (kJ/mol)
B-O	CC(=O)NC=CC=N[B]O + hydroxyl radical, [OH]	561.4
C-N	CC([NH])=O + [CH]=CC=NB(O)O	491.5
O-H	CC(=O)NC=CC=NB([O])O + hydrogen atom, [H]	484.3
C-H	CC(=O)NC=[C]C=NB(O)O + hydrogen atom, [H]	483.2
C-H	CC(=O)N[C]=CC=NB(O)O + hydrogen atom, [H]	467.2
B-N	CC(=O)NC=CC=[N] + O[B]O	454.8
C-C	[CH]=CNC(C)=O + [CH]=NB(O)O	452.9
N-H	CC(=O)[N]C=CC=NB(O)O + hydrogen atom, [H]	412.2
C-H	CC(=O)NC=C[C]=NB(O)O + hydrogen atom, [H]	411.2
C-H	[CH2]C(=O)NC=CC=NB(O)O + hydrogen atom, [H]	408.9
C-C	methyl radical, [CH3] + O=[C]NC=CC=NB(O)O	396.2
C-N	acetyl radical, C[C]=O + [NH]C=CC=NB(O)O	358.0

CC(=O)NCC(C=O)C1CO1

bond	radicals formed	bond dissociation enthalpy (kJ/mol)
N-H	CC(=O)[N]CC(C=O)C1CO1 + hydrogen atom, [H]	459.5
C-H	CC(=O)NCC(C=O)C1[CH]O1 + hydrogen atom, [H]	433.6
C-H	CC(=O)NCC(C=O)[C]1CO1 + hydrogen atom, [H]	431.8
C-N	acetyl radical, C[C]=O + [NH]CC(C=O)C1CO1	413.9
C-H	[CH2]C(=O)NCC(C=O)C1CO1 + hydrogen atom, [H]	412.1
C-N	CC([NH])=O + [CH2]C(C=O)C1CO1	410.4
C-H	CC(=O)N[CH]C(C=O)C1CO1 + hydrogen atom, [H]	395.4
C-H	CC(=O)NCC([C]=O)C1CO1 + hydrogen atom, [H]	381.2
C-C	methyl radical, [CH3] + O=[C]NCC(C=O)C1CO1	372.4
C-C	CC(=O)NC[CH]C=O + [CH]1CO1	369.0
C-H	CC(=O)NC[C](C=O)C1CO1 + hydrogen atom, [H]	360.3
C-C	CC(=O)NC[CH]C1CO1 + formyl radical, [CH]=O	338.7
C-C	[CH2]NC(C)=O + O=C[CH]C1CO1	312.1

NC(=O)c1cncc([N+](=O)[O-])c1

bond	radicals formed	bond dissociation enthalpy (kJ/mol)
C-H	NC(=O)c1[c]c([N+](=O)[O-])cnc1 + hydrogen atom, [H]	473.9
N-H	[NH]C(=O)c1cncc([N+](=O)[O-])c1 + hydrogen atom, [H]	465.9
C-H	NC(=O)c1cn[c]c([N+](=O)[O-])c1 + hydrogen atom, [H]	458.7
C-H	NC(=O)c1[c]ncc([N+](=O)[O-])c1 + hydrogen atom, [H]	442.6
C-C	N[C]=O + O=[N+]([O-])c1c[c]cnc1	418.5
C-N	amino radical, [NH2] + O=[C]c1cncc([N+](=O)[O-])c1	416.7
C-N	NC(=O)c1c[c]cnc1 + O=[N+][O-]	295.7

CSC(CS)C(=O)NCCc1ccccc1

bond	radicals formed	bond dissociation enthalpy (kJ/mol)
C-H	CSC(CS)C(=O)NCCc1cc[c]cc1 + hydrogen atom, [H]	473.4
C-H	CSC(CS)C(=O)NCCc1[c]cccc1 + hydrogen atom, [H]	469.3
C-H	CSC(CS)C(=O)NCCc1c[c]ccc1 + hydrogen atom, [H]	468.5
N-H	CSC(CS)C(=O)[N]CCc1ccccc1 + hydrogen atom, [H]	454.3
C-C	[CH2]CNC(=O)C(CS)SC + phenyl radical, [c]1ccccc1	439.6
C-N	CSC([C]=O)CS + [NH]CCc1ccccc1	418.0
C-N	CSC(CS)C([NH])=O + [CH2]Cc1ccccc1	418.0
C-H	[CH2]SC(CS)C(=O)NCCc1ccccc1 + hydrogen atom, [H]	399.7
C-H	CSC(CS)C(=O)N[CH]Cc1ccccc1 + hydrogen atom, [H]	392.2
C-H	CSC([CH]S)C(=O)NCCc1ccccc1 + hydrogen atom, [H]	389.2
C-H	CSC(CS)C(=O)NC[CH]c1ccccc1 + hydrogen atom, [H]	375.5
C-H	CS[C](CS)C(=O)NCCc1ccccc1 + hydrogen atom, [H]	370.7
S-H	CSC(C[S])C(=O)NCCc1ccccc1 + hydrogen atom, [H]	365.1
C-C	CS[CH]CS + O=[C]NCCc1ccccc1	339.8
C-S	[CH2]C(SC)C(=O)NCCc1ccccc1 + sulfanyl radical, [SH]	311.3
C-C	CS[CH]C(=O)NCCc1ccccc1 + [CH2]S	308.3
C-S	methyl radical, [CH3] + O=C(NCCc1ccccc1)C([S])CS	308.2
C-C	[CH2]NC(=O)C(CS)SC + benzyl radical, [CH2]c1ccccc1	304.8
C-S	C[S] + O=C([CH]CS)NCCc1ccccc1	283.0